**Proton affinities (calculated, isolated molecules, 298.15 K, from a machine-learned potential, ±2 kJ/mol)**

C=CC(OC=CC1CC1)[N+](=O)[O-]:

ion formed: atom; proton affinity (kJ/mol)
- C=CC([OH+]C=CC1CC1)[N+](=O)[O-]: O; 774

O=S(=O)(Nc1ccccc1)C1CCCCCCN1:

- O=S(=O)(Nc1ccccc1)C1CCCCCC[NH2+]1: N; 945

CSC=[O+][O-]:

- C[SH+]C=[O+][O-]: S; 738
- CSC=[OH+2][O-]: O; 653